Computed isomers (isolated molecules, 298.15 K)

**C16H25NO2S (±0.9 kcal/mol)**

isomer: ΔH relative to the lowest isomer listed (kcal/mol)
CC(=O)N[C@@]1(C)CC[C@@H]2CC[C@@H](C=O)[C@@]23CCSC[C@H]31: 0.0
CS[C@@](C)(O)CO[C@@H]1CCCN(Cc2ccccc2)C1: 25.0
C=C[C@@H]1C[C@@H](CC(=O)[C@H]2CNSC2)[C@@H](C(C)=O)[C@H](C)C1: 30.8
C[C@@H]1[C@@H]2O[C@@H]2CCC[C@@H]1/C=C/[C@@H]1NC[C@H]2OCC[C@@H]2S1: 63.7

**C2H5F3Si (±0.3 kcal/mol)**

F[SiH2]CC(F)F: 0.0
FC(F)(F)C[SiH3]: 35.7
C[SiH2]C(F)(F)F: 37.0

**C11H19N (±0.2 kcal/mol)**

C1CC[C@@]23CC[C@@H]2CCN[C@@H]3C1: 0.0
C1CC[C@@]23CC[C@@H]2CCN[C@H]3C1: 3.9
C1CC[C@@]23CC[C@H]2CCN[C@H]3C1: 9.5
C1CC[C@@]23CC[C@H]2CCN[C@@H]3C1: 30.4

**C12H19FN2O (±0.3 kcal/mol)**

O/N=C/[C@@H]1C[C@H](F)[C@@H]2CC[C@H]3NCCC[C@]132: 0.0
O/N=C/[C@@H]1C[C@H](F)[C@@H]2CC[C@@H]3NCCC[C@@]132: 8.3
O/N=C/[C@@H]1C[C@@H](F)[C@@H]2CC[C@@H]3NCCC[C@@]132: 8.3
O/N=C/[C@@H]1C[C@@H](F)[C@@H]2CC[C@H]3NCCC[C@@]132: 33.5

**C7H10O3S (±0.5 kcal/mol)**

CSC/C=C/C(=O)CC(=O)O: 0.0
CSCC(O)(O)c1ccco1: 10.2
C=CCC(=O)/C=C/S(C)(=O)=O: 37.8
COC(=O)C=C=CC[S@@](C)=O: 48.0
C#CCC/C(O)=C/S(C)(=O)=O: 49.1
C#CCCC(=O)OC[S@@](C)=O: 53.9

**C13H25N3O4S (±0.3 kcal/mol)**

OCC[C@@H]1CCO[C@@H](SCN2CNC[C@H](C/C=N\O)C2)O1: 0.0
OCC[C@@H]1CCO[C@H](SCN2CNC[C@H](C/C=N/O)C2)O1: 3.8
OCC[C@@H]1CCO[C@H](SCN2CNC[C@@H](C/C=N/O)C2)O1: 3.9
OCC[C@@H]1CCO[C@H](SCN2CNC[C@@H](C/C=N\O)C2)O1: 4.6

**C6H10N2O2 (±0.5 kcal/mol)**

CC(=O)N[C@@H]1CNC(=O)C1: 0.0
C=CCNC(=O)NC(C)=O: 8.0
C=CCC(=O)NCC(N)=O: 12.3
N#CC[C@@H](CO)CC(N)=O: 12.5
CC(C)N(CC#N)C(=O)O: 13.3
CC(=O)O[C@@H](CN)CC#N: 20.2
N#CCC/C(CCO)=N\O: 64.2
C#C[C@@H](N)C(=O)OCCN: 65.8

**C6H7F3O2Si (±0.5 kcal/mol)**

FC(F)(F)O[SiH2]Cc1ccco1: 0.0
FC(F)(F)[SiH2]OCc1ccco1: 22.3
C=C/C=C(\[SiH3])C(=O)OC(F)(F)F: 39.2